# Electron affinities of radicals (computed, isolated molecules, 298.15 K, machine-learned potential, ±2 kJ/mol)

| radical | anion | electron affinity (kJ/mol) |
| --- | --- | --- |
| [CH2]C(=O)OCCCc1ccccc1 | [CH2-]C(=O)OCCCc1ccccc1 | 184 |